# Calculated conformers (isolated molecules, atoms numbered as in the SMILES, hydrogens last, machine-learned potential, ±0.1 kcal/mol)

## CC(C)(C)[C@@]12CSC[C@@H]1N[C@H](NN)[C@H]2O

| conformer | shape | relative energy (kcal/mol) |
| --- | --- | --- |
| 1 | C1-C2-C5-C6 52°; N10-C11-N12-N13 -46°; C11-N12-N13-H33 -149°; C11-C14-O15-H36 -51° | 0.00 |
| 2 | C1-C2-C5-C6 -67°; N10-C11-N12-N13 76°; C11-N12-N13-H33 34°; C11-C14-O15-H36 -149° | 1.88 |
| 3 | C1-C2-C5-C6 174°; N10-C11-N12-N13 -166°; C11-N12-N13-H33 -140°; C11-C14-O15-H36 -38° | 3.46 |

## CC(C)(C)[C@@]12CSC[C@H]1N[C@@H](NN)[C@@H]2O

| conformer | shape | relative energy (kcal/mol) |
| --- | --- | --- |
| 1 | C1-C2-C5-C6 -55°; N10-C11-N12-N13 -62°; C11-N12-N13-H33 -155°; C11-C14-O15-H36 58° | 0.00 |
| 2 | C1-C2-C5-C6 76°; N10-C11-N12-N13 53°; C11-N12-N13-H33 151°; C11-C14-O15-H36 62° | 1.80 |
| 3 | C1-C2-C5-C6 -168°; N10-C11-N12-N13 -160°; C11-N12-N13-H33 29°; C11-C14-O15-H36 172° | 1.85 |
| 4 | C1-C2-C5-C6 -169°; N10-C11-N12-N13 -69°; C11-N12-N13-H33 -91°; C11-C14-O15-H36 171° | 2.48 |
| 5 | C1-C2-C5-C6 73°; N10-C11-N12-N13 -161°; C11-N12-N13-H33 -86°; C11-C14-O15-H36 -57° | 3.12 |

## CC#C/C(C)=C/c1ccc(N)cc1

| conformer | shape | relative energy (kcal/mol) |
| --- | --- | --- |
| 1 | C4-C6-C7-C8 -146°; C9-C10-N11-H23 -156° | 0.00 |
| 2 | C4-C6-C7-C8 148°; C9-C10-N11-H23 -156° | 0.02 |
| 3 | C4-C6-C7-C8 91°; C9-C10-N11-H23 27° | 1.88 |

## C#Cc1nc2c(s1)C[C@@H](/C=C(/F)c1ccsc1C=O)C2

| conformer | shape | relative energy (kcal/mol) |
| --- | --- | --- |
| 1 | C8-C9-C10-C11 -124°; C10-C11-C13-C14 -44°; S16-C17-C18-O19 -2° | 0.00 |
| 2 | C8-C9-C10-C11 -115°; C10-C11-C13-C14 44°; S16-C17-C18-O19 2° | 0.17 |
| 3 | C8-C9-C10-C11 -134°; C10-C11-C13-C14 -42°; S16-C17-C18-O19 -1° | 0.50 |
| 4 | C8-C9-C10-C11 -130°; C10-C11-C13-C14 -44°; S16-C17-C18-O19 -1° | 0.51 |
| 5 | C8-C9-C10-C11 -111°; C10-C11-C13-C14 42°; S16-C17-C18-O19 2° | 0.61 |

## CC(=O)O[C@@H](CC1CC1)C(C)(C)C

| conformer | shape | relative energy (kcal/mol) |
| --- | --- | --- |
| 1 | C1-C2-O4-C5 -177°; C2-O4-C5-C6 102°; O4-C5-C6-C7 -62°; C5-C6-C7-C8 90°; O4-C5-C10-C11 58° | 0.00 |
| 2 | C1-C2-O4-C5 -180°; C2-O4-C5-C6 126°; O4-C5-C6-C7 -66°; C5-C6-C7-C8 -82°; O4-C5-C10-C11 174° | 0.32 |
| 3 | C1-C2-O4-C5 -178°; C2-O4-C5-C6 85°; O4-C5-C6-C7 59°; C5-C6-C7-C8 177°; O4-C5-C10-C11 67° | 2.54 |
| 4 | C1-C2-O4-C5 180°; C2-O4-C5-C6 87°; O4-C5-C6-C7 -170°; C5-C6-C7-C8 -175°; O4-C5-C10-C11 168° | 2.80 |

## CC(=O)OCOC(=N)CC(C)C

| conformer | shape | relative energy (kcal/mol) |
| --- | --- | --- |
| 1 | C1-C2-O4-C5 -178°; C2-O4-C5-O6 78°; O4-C5-O6-C7 79°; C5-O6-C7-N8 8°; O6-C7-C9-C10 61° | 0.00 |
| 2 | C1-C2-O4-C5 178°; C2-O4-C5-O6 -81°; O4-C5-O6-C7 180°; C5-O6-C7-N8 3°; O6-C7-C9-C10 -61° | 0.67 |
| 3 | C1-C2-O4-C5 178°; C2-O4-C5-O6 -79°; O4-C5-O6-C7 174°; C5-O6-C7-N8 6°; O6-C7-C9-C10 99° | 0.77 |
| 4 | C1-C2-O4-C5 -177°; C2-O4-C5-O6 82°; O4-C5-O6-C7 178°; C5-O6-C7-N8 -1°; O6-C7-C9-C10 101° | 1.48 |
| 5 | C1-C2-O4-C5 -178°; C2-O4-C5-O6 81°; O4-C5-O6-C7 180°; C5-O6-C7-N8 -2°; O6-C7-C9-C10 89° | 1.86 |